Tautomers, calculated (gas phase, 298.15 K, ±0.4 kcal/mol)

tautomer A	tautomer B	ΔH (A to B) (kcal/mol)	ΔG (A to B) (kcal/mol)
COC(=O)C=CC(=N)O	COC(=O)C=CC(N)=O	-10.6	-11.5